Tautomers, computed (isolated molecules, 298.15 K, ±0.6 kcal/mol)

tautomer A	tautomer B	ΔH (A to B) (kcal/mol)	ΔG (A to B) (kcal/mol)
C#Cc1cccc(C(O)=C[N+](=O)[O-])c1	C#Cc1cccc(C(=O)C[N+](=O)[O-])c1	0.9	-0.1
C#Cc1cccc(C(=O)C=[N+]([O-])O)c1	C#Cc1cccc(C(=O)C[N+](=O)[O-])c1	-2.6	-3.7
C#Cc1cccc(C(O)=C=[N+]([O-])O)c1	C#Cc1cccc(C(=O)C[N+](=O)[O-])c1	-45.4	-44.7
CC=CC(=O)c1cccc(C(=O)O)c1	C=CCC(=O)c1cccc(C(=O)O)c1	4.0	4.3
C=CC=C(O)c1cccc(C(=O)O)c1	C=CCC(=O)c1cccc(C(=O)O)c1	-5.5	-5.5